Calculated positions (Å), relaxed molecules. Atoms in the order of the SMILES, hydrogens last

# C#CC/C=C/c1cccc(CC(C)=O)c1

C4=C5 E: C3 and C6 on opposite sides

atom  x (Å)   y (Å)   z (Å)
C1    -0.563  -5.442  1.441
C2    0.333   -4.651  1.278
C3    1.411   -3.686  1.080
C4    0.966   -2.340  0.579
C5    -0.295  -2.004  0.302
C6    -0.750  -0.694  -0.182
C7    -2.119  -0.414  -0.184
C8    -2.592  0.819   -0.614
C9    -1.703  1.792   -1.057
C10   -0.334  1.527   -1.079
C11   0.658   2.568   -1.543
C12   1.528   2.995   -0.374
C13   0.910   3.960   0.603
O14   2.646   2.552   -0.231
C15   0.130   0.290   -0.642
H16   -1.343  -6.146  1.588
H17   1.947   -3.557  2.024
H18   2.138   -4.107  0.381
H19   1.766   -1.619  0.454
H20   -1.073  -2.744  0.461
H21   -2.812  -1.170  0.160
H22   -3.654  1.022   -0.608
H23   -2.071  2.751   -1.396
H24   0.125   3.430   -1.945
H25   1.311   2.161   -2.312
H26   1.554   4.080   1.468
H27   -0.073  3.603   0.908
H28   0.768   4.924   0.114
H29   1.194   0.098   -0.671

# C#CC[C@@H](NCOC)C(=O)O

C4 [C@@H]: H15, N5, C9 clockwise seen from C3

atom  x (Å)   y (Å)   z (Å)
C1    1.694   -1.925  2.349
C2    1.880   -1.527  1.226
C3    2.061   -0.994  -0.120
C4    0.783   -0.322  -0.643
N5    0.390   0.775   0.236
C6    -1.006  1.103   0.159
O7    -1.791  0.018   0.602
C8    -3.169  0.288   0.458
C9    1.099   0.213   -2.040
O10   1.156   -0.494  -3.007
O11   1.358   1.525   -2.082
H12   1.541   -2.298  3.331
H13   2.332   -1.789  -0.812
H14   2.875   -0.266  -0.115
H15   0.001   -1.074  -0.741
H16   0.629   0.551   1.195
H17   -1.197  1.982   0.780
H18   -1.259  1.346   -0.880
H19   -3.430  0.460   -0.590
H20   -3.464  1.165   1.042
H21   -3.707  -0.580  0.822
H22   1.222   1.842   -1.169